Geometry, computed (gas phase, Å, at the energy minimum)

**S=C(C[C@@H]1CO1)OCCCl, C6H9ClO2S**

Rotational constants (GHz): 1.023, 0.708, 0.451

19
C6H9ClO2S
H -0.16 -1.85 2.29
Cl 0.14 2.13 -2.09
H -0.71 -0.63 -2.21
O -0.58 0.94 3.11
C 0.35 -0.57 -1.97
H 1.05 -0.62 1.83
H 2.03 0.75 -2.22
S -1.01 -2.62 -0.32
C 0.03 -0.98 1.66
C -0.55 1.53 1.80
H 0.84 -1.48 -2.33
H 0.98 0.59 -3.64
H -1.98 -0.13 1.95
C 1.00 0.64 -2.56
C -0.93 0.13 1.99
C -0.13 -1.36 0.22
O 0.51 -0.48 -0.55
H 0.43 1.75 1.42
H -1.32 2.27 1.62

**S=C(C[C@@H]1CO1)OCCl, C5H7ClO2S**

Rotational constants (GHz): 1.579, 0.766, 0.597

16
C5H7ClO2S
C -1.40 -0.95 1.40
H -1.99 -1.83 1.17
H -1.88 0.01 1.25
H -0.86 1.98 -2.43
C 0.06 -1.02 1.36
Cl -0.87 -0.29 -2.99
H 1.86 0.11 1.55
C -0.16 1.17 -2.27
O -0.62 -1.05 2.61
C 1.05 0.38 -0.40
C 0.88 0.21 1.09
H 0.37 1.07 1.50
H 0.52 -1.96 1.07
O -0.03 1.03 -0.88
S 2.28 -0.19 -1.27
H 0.80 1.33 -2.74

**S=C(C[C@@H]1CO1)OCc1ccccc1, C11H12O2S**

Rotational constants (GHz): 0.824, 0.455, 0.359

26
C11H12O2S
H 2.40 -1.66 -0.25
H -2.32 1.38 0.19
H -1.36 2.42 -0.99
H 3.54 2.35 0.73
C -2.06 0.49 -1.80
C 1.70 1.66 1.60
H -3.23 -0.82 -0.59
O -1.15 -1.38 0.48
C 2.21 -0.73 0.28
H -2.86 -1.46 -2.22
H 4.00 0.22 -0.43
H -1.40 0.54 -2.65
O -3.09 1.47 -1.79
C -1.25 -1.60 -0.83
C 3.11 0.33 0.17
C 0.08 -1.73 1.16
C -2.47 -0.90 -1.37
S -0.19 -2.42 -1.77
H -0.24 -1.88 2.19
C 0.81 0.60 1.71
H 1.50 2.59 2.11
C 1.06 -0.61 1.05
C 2.85 1.53 0.82
C -2.03 1.58 -0.83
H -0.08 0.69 2.31
H 0.47 -2.66 0.74

**S=C(CCCl)OCBr, C4H6BrClOS**

Rotational constants (GHz): 2.520, 0.377, 0.360

14
C4H6BrClOS
C 0.58 1.87 -1.15
H 0.29 -2.68 0.34
H -1.27 1.25 -0.24
C 0.24 -0.14 0.33
H -1.52 -2.82 0.40
C -0.65 -2.29 0.74
Cl 0.25 1.00 -2.67
O -0.83 -0.95 0.39
H -0.05 1.88 0.88
H 0.29 2.91 -1.31
S 1.78 -0.58 0.59
Br -0.57 -2.52 2.66
H 1.65 1.80 -0.97
C -0.20 1.26 -0.01

**S=C(CCCl)OCOc1ccccc1, C10H11ClO2S**

Rotational constants (GHz): 0.998, 0.249, 0.233

25
C10H11ClO2S
H -0.68 -2.04 -2.21
S 1.62 0.19 -3.33
H 0.84 -2.96 -0.47
H 2.62 0.71 -0.58
H 0.47 -4.16 -1.72
C -1.05 1.30 0.46
C -2.29 1.66 0.98
H 1.10 1.56 -1.00
C -2.45 1.90 2.34
C 1.02 -0.78 -2.17
H 0.75 1.33 3.33
H -0.95 1.09 -0.59
C 1.55 0.75 -0.43
C 0.39 -2.12 -2.42
H -1.47 1.96 4.25
H -3.42 2.17 2.73
H -3.13 1.74 0.31
H 0.52 -2.38 -3.46
O 0.98 -0.50 -0.87
Cl 2.70 -3.44 -1.81
C 0.95 -3.21 -1.52
C -1.35 1.77 3.19
O 1.31 0.85 0.93
C 0.04 1.19 1.33
C -0.11 1.42 2.69